Calculated reaction energies (gas phase, 298.15 K, ±1.8 to 4 kJ/mol)

{"reaction": "O=[N+]([O-])C1C=C1 + O = O=[N+]([O-])C1CC1O", "type": "addition of water to the C=C bond", "delta_h_kj_per_mol": -122}
{"reaction": "O=[N+]([O-])C1C=C1 + Br = O=[N+]([O-])C1CC1Br", "type": "addition of hydrogen bromide to the C=C bond", "delta_h_kj_per_mol": -140}
{"reaction": "O=[N+]([O-])C1C=C1 + 3 [H][H] = NC1C=C1 + 2 O", "type": "reduction of the nitro group with hydrogen", "delta_h_kj_per_mol": -421}
{"reaction": "O=[N+]([O-])C1C=C1 + BrBr = O=[N+]([O-])C1C(Br)C1Br", "type": "addition of bromine to the C=C bond", "delta_h_kj_per_mol": -157}
{"reaction": "O=[N+]([O-])C1C=C1 + Cl = O=[N+]([O-])C1CC1Cl", "type": "addition of hydrogen chloride to the C=C bond", "delta_h_kj_per_mol": -133}
{"reaction": "O=[N+]([O-])C1C=C1 + [H][H] = O=[N+]([O-])C1CC1", "type": "hydrogenation of the C=C bond", "delta_h_kj_per_mol": -211}
{"reaction": "O=[N+]([O-])C1C=C1 + ClCl = O=[N+]([O-])C1(Cl)C=C1 + Cl", "type": "chlorination of a saturated carbon", "delta_h_kj_per_mol": -95}
{"reaction": "O=[N+]([O-])C1C=C1CCO + O = O=[N+]([O-])C1CC1(O)CCO", "type": "addition of water to the C=C bond", "delta_h_kj_per_mol": -115}
{"reaction": "O=[N+]([O-])C1C=C1CCO + C = CCC1=CC1[N+](=O)[O-] + CO", "type": "exchange of groups with methane", "delta_h_kj_per_mol": 34}
{"reaction": "O=[N+]([O-])C1C=C1CCO + ClCl = O=[N+]([O-])C1(Cl)C=C1CCO + Cl", "type": "chlorination of a saturated carbon", "delta_h_kj_per_mol": -101}
{"reaction": "O=[N+]([O-])C1C=C1CCO + Br = O=[N+]([O-])C1CC1(Br)CCO", "type": "addition of hydrogen bromide to the C=C bond", "delta_h_kj_per_mol": -109}
{"reaction": "O=[N+]([O-])C1C=C1CCO = C=CC1=CC1[N+](=O)[O-] + O", "type": "loss of water", "delta_h_kj_per_mol": 40}
{"reaction": "O=[N+]([O-])C1C=C1CCO + 3 [H][H] = NC1C=C1CCO + 2 O", "type": "reduction of the nitro group with hydrogen", "delta_h_kj_per_mol": -421}
{"reaction": "O=[N+]([O-])C1C=C1CCO = O=CCC1=CC1[N+](=O)[O-] + [H][H]", "type": "loss of hydrogen from the alcohol", "delta_h_kj_per_mol": 91}
{"reaction": "O=[N+]([O-])C1C=C1CCO + Cl = O=[N+]([O-])C1C(Cl)C1CCO", "type": "addition of hydrogen chloride to the C=C bond", "delta_h_kj_per_mol": -106}
{"reaction": "O=[N+]([O-])c1ccc(C2=CC2c2cccs2)cc1 + O = O=[N+]([O-])c1ccc(C2C(O)C2c2cccs2)cc1", "type": "addition of water to the C=C bond", "delta_h_kj_per_mol": -113}
{"reaction": "O=[N+]([O-])c1ccc(C2=CC2c2cccs2)cc1 + Cl = O=[N+]([O-])c1ccc(C2(Cl)CC2c2cccs2)cc1", "type": "addition of hydrogen chloride to the C=C bond", "delta_h_kj_per_mol": -134}
{"reaction": "O=[N+]([O-])c1ccc(C2=CC2c2cccs2)cc1 + ClCl = O=[N+]([O-])c1ccc(C2=CC2(Cl)c2cccs2)cc1 + Cl", "type": "chlorination of a saturated carbon", "delta_h_kj_per_mol": -133}
{"reaction": "O=[N+]([O-])c1ccc(C2=CC2c2cccs2)cc1 + Cl = O=[N+]([O-])c1ccc(C2C(Cl)C2c2cccs2)cc1", "type": "addition of hydrogen chloride to the C=C bond", "delta_h_kj_per_mol": -127}
{"reaction": "O=[N+]([O-])c1ccc(C2=CC2c2cccs2)cc1 + O = O=[N+]([O-])c1ccc(C2(O)CC2c2cccs2)cc1", "type": "addition of water to the C=C bond", "delta_h_kj_per_mol": -124}
{"reaction": "O=[N+]([O-])c1ccc(C2=CC2c2cccs2)cc1 + ClCl = O=[N+]([O-])c1ccc(C2=CC2c2cc(Cl)cs2)cc1 + Cl", "type": "chlorination of the aromatic ring", "delta_h_kj_per_mol": -114}
{"reaction": "O=[N+]([O-])c1ccc(C2=CC2c2cccs2)cc1 + O[N+](=O)[O-] = O=[N+]([O-])c1ccc(C2=CC2c2ccc([N+](=O)[O-])s2)cc1 + O", "type": "nitration of the aromatic ring with nitric acid", "delta_h_kj_per_mol": -114}
{"reaction": "O=[N+]([O-])c1ccc(C2=CC2c2cccs2)cc1 + 3 [H][H] = Nc1ccc(C2=CC2c2cccs2)cc1 + 2 O", "type": "reduction of the nitro group with hydrogen", "delta_h_kj_per_mol": -463}
{"reaction": "O=[N+]([O-])c1ccc(C2C=C2)cc1 + BrBr = O=[N+]([O-])c1ccc(C2C(Br)C2Br)cc1", "type": "addition of bromine to the C=C bond", "delta_h_kj_per_mol": -203}
{"reaction": "O=[N+]([O-])c1ccc(C2C=C2)cc1 + ClCl = O=[N+]([O-])c1ccc(C2C=C2)cc1Cl + Cl", "type": "chlorination of the aromatic ring", "delta_h_kj_per_mol": -107}
{"reaction": "O=[N+]([O-])c1ccc(C2C=C2)cc1 + [H][H] = O=[N+]([O-])c1ccc(C2CC2)cc1", "type": "hydrogenation of the C=C bond", "delta_h_kj_per_mol": -234}
{"reaction": "O=[N+]([O-])c1ccc(C2C=C2)cc1 + O = O=[N+]([O-])c1ccc(C2CC2O)cc1", "type": "addition of water to the C=C bond", "delta_h_kj_per_mol": -143}
{"reaction": "O=[N+]([O-])c1ccc(C2C=C2)cc1 + Br = O=[N+]([O-])c1ccc(C2CC2Br)cc1", "type": "addition of hydrogen bromide to the C=C bond", "delta_h_kj_per_mol": -167}
{"reaction": "O=[N+]([O-])c1ccc(C2C=C2)cc1 + O[N+](=O)[O-] = O=[N+]([O-])c1ccc(C2C=C2)cc1[N+](=O)[O-] + O", "type": "nitration of the aromatic ring with nitric acid", "delta_h_kj_per_mol": -95}
{"reaction": "O=[N+]([O-])c1ccc(C2C=C2)cc1 + ClCl = O=[N+]([O-])c1ccc(C2C=C2)c(Cl)c1 + Cl", "type": "chlorination of the aromatic ring", "delta_h_kj_per_mol": -127}
{"reaction": "O=[N+]([O-])c1ccc(C2C=C2)cc1 + O[N+](=O)[O-] = O=[N+]([O-])c1ccc(C2C=C2)c([N+](=O)[O-])c1 + O", "type": "nitration of the aromatic ring with nitric acid", "delta_h_kj_per_mol": -115}
{"reaction": "O=[N+]([O-])c1ccc(C2C=C2CF)cc1 + O = O=[N+]([O-])c1ccc(C2C(O)C2CF)cc1", "type": "addition of water to the C=C bond", "delta_h_kj_per_mol": -130}
{"reaction": "O=[N+]([O-])c1ccc(C2C=C2CF)cc1 + Br = O=[N+]([O-])c1ccc(C2CC2(Br)CF)cc1", "type": "addition of hydrogen bromide to the C=C bond", "delta_h_kj_per_mol": -157}
{"reaction": "O=[N+]([O-])c1ccc(C2C=C2CF)cc1 + Cl = O=[N+]([O-])c1ccc(C2CC2(Cl)CF)cc1", "type": "addition of hydrogen chloride to the C=C bond", "delta_h_kj_per_mol": -150}
{"reaction": "O=[N+]([O-])c1ccc(C2C=C2CF)cc1 + C = CC1=CC1c1ccc([N+](=O)[O-])cc1 + CF", "type": "exchange of groups with methane", "delta_h_kj_per_mol": 7}
{"reaction": "O=[N+]([O-])c1ccc(C2C=C2CF)cc1 + ClCl = O=[N+]([O-])c1ccc(C2C=C2CF)c(Cl)c1 + Cl", "type": "chlorination of the aromatic ring", "delta_h_kj_per_mol": -115}
{"reaction": "O=[N+]([O-])c1ccc(C2C=C2CF)cc1 + BrBr = O=[N+]([O-])c1ccc(C2C(Br)C2(Br)CF)cc1", "type": "addition of bromine to the C=C bond", "delta_h_kj_per_mol": -189}
{"reaction": "O=[N+]([O-])c1ccc(C2C=C2CF)cc1 + O[N+](=O)[O-] = O=[N+]([O-])c1ccc(C2C=C2CF)c([N+](=O)[O-])c1 + O", "type": "nitration of the aromatic ring with nitric acid", "delta_h_kj_per_mol": -99}
{"reaction": "O=[N+]([O-])c1ccc(C2C=C2CF)cc1 + [H][H] = O=[N+]([O-])c1ccc(C2CC2CF)cc1", "type": "hydrogenation of the C=C bond", "delta_h_kj_per_mol": -220}
{"reaction": "OB(O)C1=CC1Oc1ccccc1 + BrBr = OB(O)C1(Br)C(Br)C1Oc1ccccc1", "type": "addition of bromine to the C=C bond", "delta_h_kj_per_mol": -168}
{"reaction": "OB(O)C1=CC1Oc1ccccc1 + Cl = OB(O)C1C(Cl)C1Oc1ccccc1", "type": "addition of hydrogen chloride to the C=C bond", "delta_h_kj_per_mol": -127}
{"reaction": "OB(O)C1=CC1Oc1ccccc1 + O = OB(O)C1(O)CC1Oc1ccccc1", "type": "addition of water to the C=C bond", "delta_h_kj_per_mol": -111}
{"reaction": "OB(O)C1=CC1Oc1ccccc1 + Br = OB(O)C1(Br)CC1Oc1ccccc1", "type": "addition of hydrogen bromide to the C=C bond", "delta_h_kj_per_mol": -138}
{"reaction": "OB(O)C1=CC1Oc1ccccc1 + [H][H] = OB(O)C1CC1Oc1ccccc1", "type": "hydrogenation of the C=C bond", "delta_h_kj_per_mol": -195}
{"reaction": "OB(O)C1=CC1Oc1ccccc1 + Br = OB(O)C1C(Br)C1Oc1ccccc1", "type": "addition of hydrogen bromide to the C=C bond", "delta_h_kj_per_mol": -135}
{"reaction": "OB(O)C1=CC1Oc1ccccc1 + ClCl = OB(O)C1=CC1(Cl)Oc1ccccc1 + Cl", "type": "chlorination of a saturated carbon", "delta_h_kj_per_mol": -124}
{"reaction": "OB(O)C1=CC1Oc1ccccc1 + ClCl = OB(O)C1=CC1Oc1ccc(Cl)cc1 + Cl", "type": "chlorination of the aromatic ring", "delta_h_kj_per_mol": -116}